# Bond dissociation enthalpies (calculated, gas phase, 298.15 K, ±0.02 eV)

## O=C(O)C=CCCO

bond: radicals formed, bond dissociation enthalpy (eV)
- C-O: O=[C]C=CCCO + [OH], 4.721
- C-C: O=[C]O + [CH]=CCCO, 4.561
- C-C: [CH]=CC(=O)O + [CH2]CO, 4.498
- C-C: [CH2]C=CC(=O)O + [CH2]O, 3.067
- C-O: [CH2]CC=CC(=O)O + [OH], 4.120
- O-H: [O]C(=O)C=CCCO + [H], 4.765
- C-H: O=C(O)[C]=CCCO + [H], 4.844
- C-H: O=C(O)C=[C]CCO + [H], 4.666
- C-H: O=C(O)C=C[CH]CO + [H], 3.699
- C-H: O=C(O)C=CC[CH]O + [H], 4.028
- O-H: [O]CCC=CC(=O)O + [H], 4.597

## CC(CCO)C(F)(F)F

- C-C: [CH3] + OCC[CH]C(F)(F)F, 3.951
- C-C: C[CH]C(F)(F)F + [CH2]CO, 3.924
- C-C: [CH2]C(C)C(F)(F)F + [CH2]O, 3.788
- C-O: [CH2]CC(C)C(F)(F)F + [OH], 4.087
- C-C: C[CH]CCO + F[C](F)F, 4.340
- C-F: CC(CCO)[C](F)F + [F], 5.552
- C-H: [CH2]C(CCO)C(F)(F)F + [H], 4.446
- C-H: C[C](CCO)C(F)(F)F + [H], 4.288
- C-H: CC([CH]CO)C(F)(F)F + [H], 4.350
- C-H: CC(C[CH]O)C(F)(F)F + [H], 4.109
- O-H: CC(CC[O])C(F)(F)F + [H], 4.574